**Computed isomers of C8H14N2O2 (gas phase, 298.15 K, machine-learned potential, ±0.02 eV)**

isomer: enthalpy above the lowest of these (eV)
CN(C)N1CC[C@@H](C=O)CC1=O: 1.322
CO/C(CC1CC1)=N/CC(N)=O: 1.009
NC(=O)C1(/C=N/O)CCCCC1: 0.924
N=C(CC1CCC1)OCC(N)=O: 0.658
CC(=O)CNC(=O)NCC1CC1: 0.425
CC(=O)NCNC(=O)CC1CC1: 0.000